**Geometry, computed (isolated molecules, Å, at the energy minimum)**

30
C12H7N9OS
C 0.44 0.14 3.71
N 0.80 -0.14 -4.13
N -5.04 -1.23 0.36
N 1.63 0.71 3.91
C 1.76 0.68 -4.56
N -4.83 -1.24 -0.90
N 1.68 0.77 0.38
H 3.35 2.07 -4.13
H 1.85 0.74 -5.64
C 0.17 0.01 2.34
H 2.99 1.40 2.56
H 2.99 1.80 -1.62
N -1.01 -0.53 1.77
O -1.43 1.34 0.54
C -1.35 -1.80 2.10
H -0.17 -0.16 4.54
H -1.87 -3.93 2.68
C 1.39 0.40 -1.96
C 1.28 0.54 1.69
C -3.01 -0.40 0.38
C -1.61 -2.94 2.40
N -4.02 -0.77 1.13
C -1.77 0.24 0.90
N 0.62 -0.28 -2.82
N 2.10 0.96 2.68
C 2.41 1.27 -2.37
C 1.07 0.16 -0.56
C 2.59 1.42 -3.72
S -3.31 -0.64 -1.27
H 0.28 -0.58 -0.40
SMILES: C#CN(C(=O)c1nnns1)c1cn[nH]c1/N=C/c1cccnn1

30
C12H7N9OS
C 1.68 -1.00 2.50
H 5.74 -2.61 0.64
N -1.18 2.40 0.61
H -3.41 4.74 0.66
C -0.33 0.97 -1.19
C 1.58 -1.14 1.11
N 1.00 0.07 2.91
C -2.89 3.66 -1.14
N 0.47 0.60 1.81
C -2.80 3.97 0.22
N -1.97 3.36 1.06
O 2.10 -3.45 -1.57
H -2.06 2.35 -2.64
C -2.06 2.66 -1.60
S -0.82 -2.87 -2.22
H 2.21 -1.62 3.20
C 0.03 -2.75 -0.75
C 4.69 -2.47 0.54
H -0.40 0.87 -2.27
H -3.57 4.18 -1.79
C 1.52 -2.80 -0.73
N 0.47 0.13 -0.63
N -2.26 -2.80 -1.39
H -0.13 1.43 1.82
C -1.21 2.04 -0.68
N -2.08 -2.72 -0.12
C 3.51 -2.32 0.40
N -0.78 -2.69 0.27
N 2.17 -2.13 0.29
C 0.80 -0.07 0.68
SMILES: C#CN(C(=O)c1nnns1)c1cn[nH]c1/N=C\c1cccnn1

12
C3H5N3O
C 1.07 0.26 -0.89
N 0.84 -0.24 0.34
N -0.00 0.64 -1.51
N -1.09 -0.63 1.74
H -2.06 0.59 -0.86
H -1.53 0.11 2.27
C -0.54 -0.17 0.53
H 2.27 0.70 -2.23
H 1.50 -0.60 0.99
H -1.76 -1.37 1.60
O 2.33 0.32 -1.35
C -1.03 0.37 -0.62
SMILES: Nc1cnc(O)[nH]1

27
C10H12F3NO
H 1.38 1.61 -0.29
H 0.29 0.40 4.07
F -0.98 -1.06 -2.09
C -0.64 0.11 -2.65
O -1.22 1.15 -0.58
N -0.16 2.40 -2.24
C -0.21 1.13 -1.58
F -1.70 0.54 -3.33
H 1.22 -1.34 -1.07
C -0.89 -1.19 3.23
H 1.61 0.75 2.02
H -0.57 -2.37 0.07
C -1.13 -1.96 2.11
C 0.84 -0.01 2.04
C 0.10 -0.21 3.19
H 2.47 -0.59 -0.11
C -0.38 -1.76 0.95
H -1.15 0.37 -0.03
H -1.47 -1.34 4.13
H -1.09 2.67 -2.53
C 1.41 -0.54 -0.36
F 0.34 -0.14 -3.52
H 0.17 3.10 -1.58
C 0.61 -0.78 0.90
H 1.89 0.95 -1.83
H -1.89 -2.73 2.12
C 1.18 0.83 -1.02
SMILES: N[C@](O)(CCc1ccccc1)C(F)(F)F

25
C9H12N2O2
H -0.12 -4.69 1.10
C -0.23 1.54 0.68
N 0.15 0.45 -0.05
N 0.81 2.14 -2.24
C -0.51 -1.34 1.50
H -0.61 3.59 0.49
H -0.90 -0.62 2.21
O -0.72 1.50 1.79
H 0.89 -3.90 -1.03
C -0.21 2.91 -1.52
H -0.25 3.96 -1.83
C 0.50 -3.19 -0.32
C 0.05 -0.90 0.31
H -1.41 -2.44 3.45
H -1.18 2.47 -1.74
H 1.00 -1.49 -1.53
H 1.06 3.16 0.20
H 1.70 2.61 -2.19
O -1.11 -3.18 2.92
H 0.55 0.66 -0.96
C -0.07 -3.64 0.86
C 0.03 2.87 -0.01
C 0.56 -1.83 -0.61
C -0.57 -2.71 1.76
H 0.58 2.08 -3.22
SMILES: NCCC(=O)Nc1cccc(O)c1

24
C9H13NO
H 3.13 0.99 0.75
H 1.29 1.51 2.33
H -2.04 -2.51 0.62
H -3.93 -2.63 -0.95
C -2.99 -2.16 -1.23
C 2.29 1.54 0.37
C -0.82 0.71 0.32
H 1.68 3.66 0.16
H -2.93 -1.73 -2.22
H 0.13 -3.38 -1.55
H 2.03 1.34 -0.66
H -0.73 -1.03 -1.73
H 2.78 3.34 1.58
C 0.41 -2.56 -0.87
H 0.78 -0.54 0.43
N -0.22 -0.53 0.27
C -1.97 -2.10 -0.38
H -1.85 0.73 -0.03
O 1.48 -2.53 -0.32
C -0.64 -1.47 -0.73
C 1.15 1.85 1.31
C -0.25 1.82 0.80
H -0.84 2.72 0.86
C 2.07 2.94 0.86
SMILES: C=C[C@H](C=O)N/C=C\C1CC1